Enthalpies of isomers (computed, isolated molecules, 298.15 K)

**C7H7F3O3 (±1 kJ/mol)**

isomer: enthalpy above the lowest of these (kJ/mol)
CC(=O)[C@H]1C[C@H](C(F)(F)F)C(=O)O1: 1.5
CC(=O)[C@H]1C[C@@H](C(F)(F)F)C(=O)O1: 0.0

**C6H12O3S2 (±2 kJ/mol)**

C[S@](=O)COC(=S)CCCO: 153.6
CCCC(=S)OCS(C)(=O)=O: 105.3
CSCC(=O)C[C@H](O)[S@](C)=O: 101.9
CS[C@H]1CO[C@@H](S(C)(=O)=O)C1: 90.8
COC(=O)CSSCCCO: 12.1
CC(=O)OCSSCCCO: 0.0

**C9H14O3 (±0.9 kJ/mol)**

C#CCC[C@H](O)[C@@H](O)CC(C)=O: 1.1
C#CCC[C@H](O)[C@H](O)CC(C)=O: 0.0